# Geometry (calculated, gas phase, Å, at the energy minimum)

## COC(=O)CNC(=O)[C@@H](N)[C@H]1CO1, C7H12N2O4

Rotational constants (GHz): 1.462, 0.469, 0.419

25
COC(=O)CNC(=O)[C@@H](N)[C@H]1CO1
C 3.296 2.102 -1.510
O 2.832 0.747 -1.555
C 1.571 0.577 -1.149
O 0.855 1.468 -0.774
C 1.173 -0.883 -1.260
N -0.091 -1.164 -0.640
C -0.166 -1.143 0.717
O 0.819 -1.048 1.427
C -1.568 -1.338 1.311
N -1.587 -1.260 2.759
C -2.616 -0.373 0.797
C -2.301 0.952 0.267
O -2.685 -0.129 -0.611
H 3.259 2.476 -0.491
H 2.679 2.731 -2.146
H 4.316 2.072 -1.872
H 1.131 -1.145 -2.316
H 1.953 -1.480 -0.795
H -0.946 -0.944 -1.133
H -1.891 -2.343 1.023
H -1.172 -0.380 3.042
H -0.970 -1.969 3.135
H -3.581 -0.522 1.265
H -1.268 1.260 0.164
H -3.041 1.737 0.345

## C=C[C@@H](CCO)OC/C=C\C(F)F, C9H14F2O2

Rotational constants (GHz): 1.251, 0.407, 0.355

27
C=C[C@@H](CCO)OC/C=C\C(F)F
C 2.114 0.910 -1.213
C 1.550 1.156 -0.031
C 0.696 0.169 0.704
C 1.318 -0.251 2.025
C 0.454 -1.223 2.816
O -0.652 -0.599 3.439
O -0.585 0.743 1.006
C -1.399 0.960 -0.139
C -1.902 -0.338 -0.695
C -1.710 -0.818 -1.924
C -0.934 -0.148 -3.001
F 0.061 -0.984 -3.420
F -1.732 0.071 -4.081
H 2.752 1.637 -1.696
H 1.961 -0.033 -1.722
H 1.705 2.106 0.469
H 0.550 -0.719 0.078
H 2.278 -0.719 1.800
H 1.516 0.633 2.636
H 1.042 -1.670 3.616
H 0.124 -2.035 2.157
H -1.046 -0.031 2.771
H -0.855 1.548 -0.879
H -2.239 1.557 0.213
H -2.467 -0.940 0.007
H -2.127 -1.776 -2.211
H -0.474 0.796 -2.724

## O[C@@H](c1cn[nH]c1)c1ncccc1/C=N\[C@H]1CCCCCCS1, C17H22N4OS

Rotational constants (GHz): 0.355, 0.169, 0.136

45
O[C@@H](c1cn[nH]c1)c1ncccc1/C=N\[C@H]1CCCCCCS1
O -2.399 0.197 -3.532
C -1.928 -0.059 -2.232
C -3.055 -0.122 -1.248
C -4.021 -1.140 -1.085
N -4.875 -0.862 -0.108
N -4.463 0.331 0.359
C -3.382 0.811 -0.292
C -1.105 -1.341 -2.204
N -0.992 -1.975 -3.368
C -0.271 -3.099 -3.421
C 0.379 -3.627 -2.319
C 0.267 -2.961 -1.104
C -0.492 -1.799 -1.031
C -0.643 -1.088 0.272
N 0.152 -0.223 0.765
C 1.320 0.175 0.002
C 1.332 1.693 -0.225
C 0.778 2.593 0.881
C 1.325 2.365 2.289
C 2.853 2.231 2.368
C 3.305 0.958 3.073
C 2.678 -0.320 2.521
S 2.828 -0.563 0.731
H -2.054 -0.525 -4.080
H -1.265 0.760 -1.925
H -4.128 -2.055 -1.643
H -4.967 0.757 1.114
H -2.927 1.751 -0.031
H -0.214 -3.583 -4.387
H 0.960 -4.533 -2.408
H 0.771 -3.329 -0.220
H -1.512 -1.354 0.870
H 1.351 -0.297 -0.986
H 0.735 1.883 -1.123
H 2.353 1.974 -0.482
H -0.308 2.479 0.917
H 0.972 3.623 0.574
H 0.988 3.185 2.924
H 0.855 1.466 2.685
H 3.282 2.231 1.365
H 3.287 3.091 2.880
H 4.392 0.878 3.011
H 3.050 1.013 4.136
H 3.172 -1.191 2.951
H 1.621 -0.400 2.765

## O=C(CCO)C(O)O, C4H8O4

Rotational constants (GHz): 4.394, 1.170, 0.995

16
O=C(CCO)C(O)O
O -1.452 -0.301 -0.405
C -0.411 -0.113 0.189
C 0.824 0.439 -0.454
C 0.651 0.674 -1.943
O -0.338 1.647 -2.214
C -0.340 -0.487 1.673
O 0.631 -1.509 1.727
O -1.574 -0.890 2.140
H 1.071 1.377 0.051
H 1.642 -0.253 -0.245
H 1.580 1.053 -2.362
H 0.416 -0.270 -2.441
H -1.180 1.256 -1.966
H -0.019 0.370 2.272
H 0.602 -1.876 2.614
H -2.104 -1.118 1.364

## Cc1ccccc1O[C@@]1(C[N+](=O)[O-])CC[C@@H]2CCC[C@]2(/C=N\O)C1, C18H24N2O4

Rotational constants (GHz): 0.329, 0.215, 0.168

48
Cc1ccccc1O[C@@]1(C[N+](=O)[O-])CC[C@@H]2CCC[C@]2(/C=N\O)C1
C -0.239 -3.307 2.053
C 1.094 -2.809 1.577
C 2.258 -3.552 1.759
C 3.492 -3.083 1.320
C 3.575 -1.842 0.703
C 2.429 -1.073 0.521
C 1.199 -1.567 0.942
O 0.031 -0.841 0.821
C -0.495 -0.519 -0.483
C -0.126 -1.671 -1.435
N -0.971 -1.647 -2.661
O -0.697 -0.820 -3.519
O -1.896 -2.442 -2.723
C -2.003 -0.440 -0.271
C -2.360 0.668 0.713
C -1.802 2.020 0.283
C -2.453 2.616 -0.973
C -1.378 3.512 -1.625
C -0.103 3.333 -0.781
C -0.292 1.996 -0.038
C 0.505 1.935 1.240
N 1.753 2.123 1.426
O 2.439 2.354 0.212
C 0.033 0.825 -0.981
H -0.945 -3.412 1.228
H -0.133 -4.276 2.536
H -0.685 -2.610 2.762
H 2.191 -4.515 2.248
H 4.380 -3.680 1.467
H 4.530 -1.461 0.372
H 2.497 -0.091 0.079
H 0.905 -1.599 -1.767
H -0.317 -2.626 -0.956
H -2.363 -1.405 0.091
H -2.486 -0.256 -1.233
H -1.969 0.402 1.696
H -3.446 0.732 0.810
H -1.939 2.731 1.105
H -3.356 3.168 -0.716
H -2.755 1.827 -1.661
H -1.681 4.557 -1.651
H -1.203 3.210 -2.657
H 0.807 3.345 -1.375
H -0.019 4.133 -0.043
H -0.020 1.738 2.169
H 3.331 2.521 0.523
H -0.426 1.020 -1.952
H 1.108 0.779 -1.152

## Cc1ccccc1O[C@@]1(C[N+](=O)[O-])CC[C@H]2CCC[C@@]2(/C=N\O)C1, C18H24N2O4

Rotational constants (GHz): 0.364, 0.185, 0.151

48
Cc1ccccc1O[C@@]1(C[N+](=O)[O-])CC[C@H]2CCC[C@@]2(/C=N\O)C1
C 3.198 -1.575 1.373
C 3.356 -0.677 0.179
C 4.618 -0.396 -0.342
C 4.779 0.419 -1.456
C 3.661 0.947 -2.086
C 2.390 0.671 -1.593
C 2.241 -0.114 -0.453
O 0.994 -0.463 0.028
C 0.165 0.514 0.698
C 1.017 1.078 1.851
N 0.406 2.295 2.452
O -0.457 2.134 3.303
O 0.789 3.379 2.037
C -0.331 1.609 -0.239
C -1.151 1.012 -1.374
C -2.416 0.338 -0.849
C -3.127 -0.472 -1.947
C -2.665 -1.941 -1.777
C -1.653 -1.923 -0.624
C -2.072 -0.717 0.233
C -3.325 -1.114 0.984
N -4.094 -0.411 1.723
O -3.681 0.930 1.809
C -1.014 -0.272 1.259
H 4.114 -2.134 1.548
H 2.377 -2.275 1.230
H 2.982 -1.003 2.277
H 5.486 -0.831 0.136
H 5.769 0.625 -1.837
H 3.769 1.562 -2.968
H 1.518 1.047 -2.104
H 1.991 1.387 1.482
H 1.103 0.346 2.648
H -0.970 2.280 0.339
H 0.504 2.209 -0.600
H -1.436 1.796 -2.078
H -0.549 0.289 -1.930
H -3.066 1.107 -0.436
H -2.880 -0.078 -2.932
H -4.208 -0.398 -1.837
H -2.230 -2.347 -2.688
H -3.518 -2.571 -1.526
H -1.650 -2.848 -0.043
H -0.642 -1.771 -0.992
H -3.655 -2.146 0.926
H -4.327 1.300 2.415
H -1.491 0.358 2.007
H -0.619 -1.152 1.774